**Proton affinities, computed (gas phase, 298.15 K, from a machine-learned potential, ±0.6 kcal/mol)**

Nc1cccc(C(=O)C[N+](=O)[O-])c1:

| ion formed | atom | proton affinity (kcal/mol) |
| --- | --- | --- |
| Nc1cccc(C(=[OH+])C[N+](=O)[O-])c1 | O | 203.9 |
| [NH3+]c1cccc(C(=O)C[N+](=O)[O-])c1 | N | 203.6 |

C=C(C=CF)C(C)=O:

| ion formed | atom | proton affinity (kcal/mol) |
| --- | --- | --- |
| C=C(C=CF)C(C)=[OH+] | O | 200.0 |

NCCC(=O)C(=O)CB(O)O:

| ion formed | atom | proton affinity (kcal/mol) |
| --- | --- | --- |
| [NH3+]CCC(=O)C(=O)CB(O)O | N | 222.1 |
| NCCC(=[OH+])C(=O)CB(O)O | O | 200.6 |
| NCCC(=O)C(=[OH+])CB(O)O | O | 194.0 |

COc1cc2cccc(OC)c2[nH]1:

| ion formed | atom | proton affinity (kcal/mol) |
| --- | --- | --- |
| COc1cc2cccc([OH+]C)c2[nH]1 | O | 190.7 |
| COc1cccc2cc([OH+]C)[nH]c12 | O | 182.2 |

CS(=O)(=O)C1CCC(Br)CC1:

| ion formed | atom | proton affinity (kcal/mol) |
| --- | --- | --- |
| CS(=O)(=[OH+])C1CCC(Br)CC1 | O | 196.7 |

CN(CC(N)=O)C(=O)CCc1ccccc1:

| ion formed | atom | proton affinity (kcal/mol) |
| --- | --- | --- |
| CN(CC(N)=O)C(=[OH+])CCc1ccccc1 | O | 223.9 |

CC(=O)Oc1ccncc1C(C)=O:

| ion formed | atom | proton affinity (kcal/mol) |
| --- | --- | --- |
| CC(=O)Oc1cc[nH+]cc1C(C)=O | N | 221.8 |
| CC(=O)Oc1ccncc1C(C)=[OH+] | O | 205.1 |